**Reaction enthalpies from bond strengths (calculated, isolated molecules, 298.15 K, bond dissociation enthalpies in kJ/mol, machine-learned potential, ±2 kJ/mol)**

CSC=NCC(C)(C)C + [H][H] → CC(C)(C)C + CSC=N; broken C-N in CSC=NCC(C)(C)C 325.9, H-H in [H][H] 435.4; formed C-H in CC(C)(C)C 428.9, N-H in CSC=N 372.8; ΔH 761.3 - 801.7 = -40.4 kJ/mol